One bond to hydrogen stretched or pressed, computed positions (Å) and forces (kJ/mol/Å, ±0.9). Atoms in the order of the SMILES, hydrogens last

molecule	bond	relaxed length (Å)	length (Å)	force on H, away from its neighbour (kJ/mol/Å)	energy above the relaxed shape (kJ/mol)
C=CC/C=C/C=N\Br	C6–H16	1.090	1.418	-428.1	95.5
N/C=C/C=C/c1ccc(C(F)(F)F)cc1	C3–H19	1.085	0.956	627.6	35.8

C=CC/C=C/C=N\Br

atom	x (Å)	y (Å)	z (Å)	Fx (kJ/mol/Å)	Fy (kJ/mol/Å)	Fz (kJ/mol/Å)
C1	1.970	-1.577	0.948	-1.5	-2.9	0.9
C2	1.551	-0.849	-0.085	1.2	0.9	-0.9
C3	0.355	-1.187	-0.918	-1.1	1.8	2.8
C4	-0.755	-0.182	-0.844	4.9	-2.8	0.8
C5	-0.801	0.857	0.001	-26.3	-18.3	-32.9
C6	-1.936	1.762	-0.011	-271.5	-27.2	-203.5
N7	-2.194	2.808	0.682	-20.8	-45.6	-52.1
Br8	-0.867	3.288	1.953	5.1	-0.8	2.9
H9	1.449	-2.478	1.247	1.1	1.7	-0.7
H10	2.842	-1.295	1.519	0.5	0.6	0.2
H11	2.090	0.052	-0.356	-0.1	-0.5	0.1
H12	0.650	-1.288	-1.966	0.0	0.1	-1.2
H13	-0.039	-2.164	-0.623	0.0	-0.1	0.2
H14	-1.581	-0.330	-1.533	-0.6	2.5	1.9
H15	-0.007	1.041	0.710	-4.3	5.1	2.2
H16	-2.970	1.474	-0.937	313.2	85.3	279.1

N/C=C/C=C/c1ccc(C(F)(F)F)cc1

atom	x (Å)	y (Å)	z (Å)	Fx (kJ/mol/Å)	Fy (kJ/mol/Å)	Fz (kJ/mol/Å)
N1	1.364	5.541	0.050	2.2	-0.9	1.8
C2	0.933	4.276	-0.311	-9.1	-3.9	-14.1
C3	1.038	3.165	0.441	-284.5	-24.8	-529.7
C4	0.481	1.902	0.027	-4.9	5.1	-11.6
C5	0.567	0.767	0.747	0.7	0.3	1.9
C6	0.029	-0.539	0.374	1.9	0.1	1.3
C7	0.286	-1.637	1.206	-1.4	1.5	-0.1
C8	-0.190	-2.902	0.901	-0.5	-2.7	-1.2
C9	-0.939	-3.096	-0.255	1.6	1.2	0.2
C10	-1.478	-4.460	-0.556	-1.7	2.5	-1.9
F11	-1.881	-4.577	-1.826	0.9	-0.8	1.4
F12	-0.565	-5.416	-0.338	-0.1	-0.5	0.2
F13	-2.534	-4.760	0.216	-0.1	-0.8	0.2
C14	-1.211	-2.020	-1.094	-0.6	-2.3	1.9
C15	-0.733	-0.758	-0.781	-0.2	-0.6	-1.3
H16	1.620	6.139	-0.715	0.1	0.2	0.3
H17	2.041	5.570	0.795	-1.1	1.0	-0.9
H18	0.418	4.234	-1.263	0.6	2.2	-0.1
H19	1.490	3.205	1.282	296.5	24.2	552.6
H20	-0.028	1.893	-0.931	-0.9	-2.2	-0.4
H21	1.089	0.803	1.698	-0.5	-1.1	-0.4
H22	0.870	-1.488	2.104	1.0	-0.1	0.6
H23	0.025	-3.738	1.552	-0.2	1.4	-0.4
H24	-1.795	-2.172	-1.990	-0.1	0.4	-0.7
H25	-0.958	0.063	-1.447	0.0	1.0	0.2